## Conformers, calculated (isolated molecules, atoms numbered as in the SMILES, hydrogens last, ±0.4 kJ/mol)

### C[C@@H]1CC[C@@H]([C@@](C)(O)O[C@H]2COC[C@@H]2N(C)C)[C@H]1NOC(N)=O

conformer  shape                                                                                                                                                                ΔE (kJ/mol)
1          C4-C5-C6-C7 -56°; C5-C6-O8-H36 176°; C5-C6-O9-C10 -123°; C6-O9-C10-C11 168°; C13-C14-N15-C16 -50°; hydrogen bond O8-H···N15 1.81 Å; hydrogen bond N19-H···O8 2.04 Å  0.0
2          C4-C5-C6-C7 -61°; C5-C6-O8-H36 50°; C5-C6-O9-C10 -173°; C6-O9-C10-C11 127°; C13-C14-N15-C16 169°; hydrogen bond N19-H···O23 1.99 Å                                   6.3
3          C4-C5-C6-C7 62°; C5-C6-O8-H36 -65°; C5-C6-O9-C10 -162°; C6-O9-C10-C11 86°; C13-C14-N15-C16 178°; hydrogen bond N19-H···O23 2.06 Å                                    15.5
4          C4-C5-C6-C7 -179°; C5-C6-O8-H36 52°; C5-C6-O9-C10 -175°; C6-O9-C10-C11 136°; C13-C14-N15-C16 173°; hydrogen bond N19-H···O9 2.10 Å                                   19.7
5          C4-C5-C6-C7 179°; C5-C6-O8-H36 57°; C5-C6-O9-C10 178°; C6-O9-C10-C11 147°; C13-C14-N15-C16 171°                                                                      24.4

### CC(C)[C@@H]1CC[C@@H](C)CC[C@]1(C)C(=O)NC#N

conformer  shape                                                          ΔE (kJ/mol)
1          C1-C2-C4-C5 -79°; C10-C11-C13-O14 136°; C11-C13-N15-C16 -174°  0.0
2          C1-C2-C4-C5 31°; C10-C11-C13-O14 -78°; C11-C13-N15-C16 -177°   8.5
3          C1-C2-C4-C5 60°; C10-C11-C13-O14 130°; C11-C13-N15-C16 -173°   10.2
4          C1-C2-C4-C5 71°; C10-C11-C13-O14 -128°; C11-C13-N15-C16 179°   13.7
5          C1-C2-C4-C5 69°; C10-C11-C13-O14 37°; C11-C13-N15-C16 -178°    17.3

### CC(C)[C@@H]1CC[C@@H](C)C[C@@](C)(CNc2csc(F)c2)CC1

conformer  shape                                                                                 ΔE (kJ/mol)
1          C1-C2-C4-C5 -52°; C9-C10-C12-N13 -175°; C10-C12-N13-C14 -175°; C12-N13-C14-C15 12°    0.0
2          C1-C2-C4-C5 72°; C9-C10-C12-N13 -55°; C10-C12-N13-C14 174°; C12-N13-C14-C15 -13°      5.2
3          C1-C2-C4-C5 -52°; C9-C10-C12-N13 -173°; C10-C12-N13-C14 -165°; C12-N13-C14-C15 -128°  5.6
4          C1-C2-C4-C5 -147°; C9-C10-C12-N13 63°; C10-C12-N13-C14 113°; C12-N13-C14-C15 -20°     7.8
5          C1-C2-C4-C5 71°; C9-C10-C12-N13 -169°; C10-C12-N13-C14 -175°; C12-N13-C14-C15 -13°    10.3

### CC(C)[C@@H]1CC[C@@H](C)C[C@](C)(CNc2csc(F)c2)CC1

conformer  shape                                                                                 ΔE (kJ/mol)
1          C1-C2-C4-C5 -169°; C9-C10-C12-N13 -61°; C10-C12-N13-C14 -171°; C12-N13-C14-C15 -130°  0.0
2          C1-C2-C4-C5 54°; C9-C10-C12-N13 50°; C10-C12-N13-C14 -178°; C12-N13-C14-C15 12°       0.9
3          C1-C2-C4-C5 -67°; C9-C10-C12-N13 60°; C10-C12-N13-C14 180°; C12-N13-C14-C15 12°       4.5
4          C1-C2-C4-C5 55°; C9-C10-C12-N13 168°; C10-C12-N13-C14 177°; C12-N13-C14-C15 14°       6.5
5          C1-C2-C4-C5 72°; C9-C10-C12-N13 179°; C10-C12-N13-C14 102°; C12-N13-C14-C15 -178°     10.7

### CC(C)[C@@H]1CC[C@H](C)C[C@@](C)(CNc2csc(F)c2)CC1

conformer  shape                                                                              ΔE (kJ/mol)
1          C1-C2-C4-C5 -67°; C9-C10-C12-N13 -62°; C10-C12-N13-C14 172°; C12-N13-C14-C15 -14°  0.0
2          C1-C2-C4-C5 68°; C9-C10-C12-N13 -62°; C10-C12-N13-C14 177°; C12-N13-C14-C15 -13°   0.4
3          C1-C2-C4-C5 -67°; C9-C10-C12-N13 178°; C10-C12-N13-C14 -179°; C12-N13-C14-C15 11°  4.0
4          C1-C2-C4-C5 -67°; C9-C10-C12-N13 -62°; C10-C12-N13-C14 171°; C12-N13-C14-C15 140°  6.1
5          C1-C2-C4-C5 -70°; C9-C10-C12-N13 62°; C10-C12-N13-C14 -176°; C12-N13-C14-C15 14°   13.0

### CC(C)[C@@H]1CC[C@H](C)C[C@](C)(CNc2csc(F)c2)CC1

conformer  shape                                                                              ΔE (kJ/mol)
1          C1-C2-C4-C5 -68°; C9-C10-C12-N13 178°; C10-C12-N13-C14 175°; C12-N13-C14-C15 -12°  0.0
2          C1-C2-C4-C5 -67°; C9-C10-C12-N13 59°; C10-C12-N13-C14 180°; C12-N13-C14-C15 12°    1.1
3          C1-C2-C4-C5 -68°; C9-C10-C12-N13 177°; C10-C12-N13-C14 92°; C12-N13-C14-C15 20°    1.3
4          C1-C2-C4-C5 -69°; C9-C10-C12-N13 179°; C10-C12-N13-C14 -174°; C12-N13-C14-C15 12°  1.8
5          C1-C2-C4-C5 -67°; C9-C10-C12-N13 -63°; C10-C12-N13-C14 -179°; C12-N13-C14-C15 13°  3.2